**Acidities, computed (isolated molecules, 298.15 K, ±0.5 kcal/mol)**

CCC(O)C(=O)OCOC(C)=O:

ion formed,atom,deprotonation enthalpy (kcal/mol)
[CH2-]C(=O)OCOC(=O)C(O)CC,C,359.7
CC[C-](O)C(=O)OCOC(C)=O,C,361.8
CCC([O-])C(=O)OCOC(C)=O,O,364.8

CCC(O)C(=O)OCS:

ion formed,atom,deprotonation enthalpy (kcal/mol)
CCC(O)C(=O)OC[S-],S,339.9
CC[C-](O)C(=O)OCS,C,362.9
CCC([O-])C(=O)OCS,O,366.5